Effects of one substituent (calculated, gas phase, 298.15 K, ±2 kJ/mol)

**Bond dissociation enthalpy**

substituent	molecule	product	bond dissociation enthalpy (kJ/mol)
tert-butyl	CC(CC[N+](=O)[O-])C(C)(C)C	CC([CH]C[N+](=O)[O-])C(C)(C)C + [H]	411
hydroxymethyl	CC(CO)CC[N+](=O)[O-]	CC([CH]C[N+](=O)[O-])CO + [H]	413
hydroxy	CC(O)CC[N+](=O)[O-]	CC(O)[CH]C[N+](=O)[O-] + [H]	415
mercapto	CC(S)CC[N+](=O)[O-]	CC(S)[CH]C[N+](=O)[O-] + [H]	416
nitrooxy	CC(CC[N+](=O)[O-])O[N+](=O)[O-]	CC([CH]C[N+](=O)[O-])O[N+](=O)[O-] + [H]	416
H	CCCC[N+](=O)[O-]	CC[CH]C[N+](=O)[O-] + [H]	416
acetamido	CC(=O)NC(C)CC[N+](=O)[O-]	CC(=O)NC(C)[CH]C[N+](=O)[O-] + [H]	417
cyclopropyl	CC(CC[N+](=O)[O-])C1CC1	CC([CH]C[N+](=O)[O-])C1CC1 + [H]	417
dimethylamino	CC(CC[N+](=O)[O-])N(C)C	CC([CH]C[N+](=O)[O-])N(C)C + [H]	417
methyl	CC(C)CC[N+](=O)[O-]	CC(C)[CH]C[N+](=O)[O-] + [H]	418
diazomethyl	CC(C=[N+]=[N-])CC[N+](=O)[O-]	CC([CH]C[N+](=O)[O-])C=[N+]=[N-] + [H]	420
trifluoromethyl	CC(CC[N+](=O)[O-])C(F)(F)F	CC([CH]C[N+](=O)[O-])C(F)(F)F + [H]	420
acetyl	CC(=O)C(C)CC[N+](=O)[O-]	CC(=O)C(C)[CH]C[N+](=O)[O-] + [H]	421
ethynyl	C#CC(C)CC[N+](=O)[O-]	C#CC(C)[CH]C[N+](=O)[O-] + [H]	421
dimethoxyphosphoryloxy	COP(=O)(OC)OC(C)CC[N+](=O)[O-]	COP(=O)(OC)OC(C)[CH]C[N+](=O)[O-] + [H]	421
carboxy	CC(CC[N+](=O)[O-])C(=O)O	CC([CH]C[N+](=O)[O-])C(=O)O + [H]	422
methoxy	COC(C)CC[N+](=O)[O-]	COC(C)[CH]C[N+](=O)[O-] + [H]	423
sulfooxy	CC(CC[N+](=O)[O-])OS(=O)(=O)O	CC([CH]C[N+](=O)[O-])OS(=O)(=O)O + [H]	423
acetoxy	CC(=O)OC(C)CC[N+](=O)[O-]	CC(=O)OC(C)[CH]C[N+](=O)[O-] + [H]	424
fluoro	CC(F)CC[N+](=O)[O-]	CC(F)[CH]C[N+](=O)[O-] + [H]	427

**Deprotonation enthalpy**

substituent	molecule	product	deprotonation enthalpy (kJ/mol)
2-hydroxyethyl	COC(=O)CC(=N)OCCCO	COC(=O)[CH-]C(=N)OCCCO	1425
chloro	COC(=O)CC(=N)OCCl	COC(=O)[CH-]C(=N)OCCl	1426
chloromethyl	COC(=O)CC(=N)OCCCl	COC(=O)[CH-]C(=N)OCCCl	1430
ethynyl	C#CCOC(=N)CC(=O)OC	C#CCOC(=N)[CH-]C(=O)OC	1440
cyclobutyl	COC(=O)CC(=N)OCC1CCC1	COC(=O)[CH-]C(=N)OCC1CCC1	1451
H	COC(=N)CC(=O)OC	COC(=N)[CH-]C(=O)OC	1456

substituent	molecule	product	deprotonation enthalpy (kJ/mol)
carboxy	CN(C)CNC(=O)NCC(=O)O	CN(C)C[N-]C(=O)NCC(=O)O	1426
methylsulfonyl	CN(C)CNC(=O)NCS(C)(=O)=O	CN(C)C[N-]C(=O)NCS(C)(=O)=O	1446
nitro	CN(C)CNC(=O)NC[N+](=O)[O-]	CN(C)C[N-]C(=O)NC[N+](=O)[O-]	1460
cyano	CN(C)CNC(=O)NCC#N	CN(C)C[N-]C(=O)NCC#N	1464
acetoxy	CC(=O)OCNC(=O)NCN(C)C	CC(=O)OCNC(=O)[N-]CN(C)C	1468
hydroxymethyl	CN(C)CNC(=O)NCCO	CN(C)C[N-]C(=O)NCCO	1469
trifluoromethyl	CN(C)CNC(=O)NCC(F)(F)F	CN(C)C[N-]C(=O)NCC(F)(F)F	1473
formyl	CN(C)CNC(=O)NCC=O	CN(C)C[N-]C(=O)NCC=O	1476
methylthio	CSCNC(=O)NCN(C)C	CSCNC(=O)[N-]CN(C)C	1478
acetyl	CC(=O)CNC(=O)NCN(C)C	CC(=O)CNC(=O)[N-]CN(C)C	1479
mercapto	CN(C)CNC(=O)NCS	CN(C)C[N-]C(=O)NCS	1480
hydroxy	CN(C)CNC(=O)NCO	CN(C)C[N-]C(=O)NCO	1484
methoxy	COCNC(=O)NCN(C)C	COCNC(=O)[N-]CN(C)C	1487
ethynyl	C#CCNC(=O)NCN(C)C	C#CCNC(=O)[N-]CN(C)C	1492
aminomethyl	CN(C)CNC(=O)NCCN	CN(C)C[N-]C(=O)NCCN	1499
vinyl	C=CCNC(=O)NCN(C)C	C=CCNC(=O)[N-]CN(C)C	1501
cyclopropyl	CN(C)CNC(=O)NCC1CC1	CN(C)C[N-]C(=O)NCC1CC1	1506
isopropyl	CC(C)CNC(=O)NCN(C)C	CC(C)CNC(=O)[N-]CN(C)C	1507
ethyl	CCCNC(=O)NCN(C)C	CCCNC(=O)[N-]CN(C)C	1508
methyl	CCNC(=O)NCN(C)C	CCNC(=O)[N-]CN(C)C	1511